Calculated bonds broken and formed (isolated molecules, 298.15 K, bond dissociation enthalpies in kJ/mol, from a machine-learned potential, ±2 kJ/mol):

C=CCc1cnco1 + ClCl (chlorine) → Cl (hydrogen chloride) + C=CCc1ocnc1Cl
Broken: H-C in C=CCc1cnco1 498.4, Cl-Cl in ClCl (chlorine) 242.0
Formed: H-Cl in Cl (hydrogen chloride) 431.1, C-Cl in C=CCc1ocnc1Cl 422.7
ΔH = 740.4 - 853.8 = -113.4 kJ/mol

CC(C)(C)c1cnco1 + ClCl (chlorine) → CCl (chloromethane) + CC(C)(Cl)c1cnco1
Broken: C-C in CC(C)(C)c1cnco1 311.2, Cl-Cl in ClCl (chlorine) 242.0
Formed: C-Cl in CCl (chloromethane) 349.7, C-Cl in CC(C)(Cl)c1cnco1 287.5
ΔH = 553.2 - 637.2 = -84.0 kJ/mol